Reaction enthalpies from bond strengths (computed, gas phase, 298.15 K, bond dissociation enthalpies in kcal/mol, machine-learned potential, ±0.6 kcal/mol):

CC(C)c1cc(C#N)ccn1 + CCl -> C + CC(C)c1cc(C#N)c(Cl)cn1; broken H-C in CC(C)c1cc(C#N)ccn1 115.3, C-Cl in CCl 83.6; formed H-C in C 104.7, C-Cl in CC(C)c1cc(C#N)c(Cl)cn1 96.8; ΔH 198.9 - 201.5 = -2.6 kcal/mol